Geometry (computed, gas phase, Å, at the energy minimum)

24
C8H14O2
O 2.58 0.43 0.69
C -1.66 -1.02 0.19
C 0.86 -0.77 0.35
H -2.52 -1.39 0.75
H -3.01 0.49 -0.47
O -0.23 1.98 -1.15
C -1.95 0.42 -0.23
H 0.93 -1.18 -0.66
C 2.20 -0.91 1.07
H -0.33 -2.30 1.27
H 2.91 -1.65 0.70
C 1.09 1.52 -0.92
H 1.44 0.93 -1.77
H -0.67 0.14 -1.98
C 1.20 0.72 0.35
H -1.78 1.10 0.60
H 1.71 2.41 -0.84
H 2.11 -1.00 2.16
H -1.60 -1.65 -0.71
H 0.71 1.26 1.17
H -1.87 1.42 -2.14
H -0.52 -0.71 1.98
C -1.17 0.96 -1.45
C -0.41 -1.23 1.03
SMILES: C1CC[C@@H]2CO[C@H]2COC1

21
C11H8O2
H -0.43 2.10 1.79
C -1.61 1.41 -1.34
C 0.09 0.36 0.61
C 1.01 -0.47 1.33
O 2.01 -2.61 0.59
H -1.11 -0.33 -2.53
C -0.96 0.20 -1.60
C -2.50 1.97 -2.32
H 3.39 -1.87 1.94
H 1.42 -0.32 2.31
C -0.13 -0.28 -0.61
H 2.02 -2.77 2.65
C 1.26 -1.52 0.50
H 3.29 -3.64 1.74
C 2.72 -2.72 1.81
C -1.41 2.08 -0.12
H -3.90 2.85 -3.86
C -0.57 1.57 0.86
O 0.59 -1.44 -0.68
H -1.93 3.01 0.05
C -3.24 2.44 -3.14
SMILES: C#Cc1ccc2cc(OC)oc2c1

21
C7H11NO2
N -2.30 1.78 -0.57
H 4.27 -2.75 -0.26
H 2.84 -3.19 -1.21
C -2.79 3.11 -0.31
H -4.57 2.51 -0.69
O -4.17 3.07 -0.03
C 3.20 -2.88 -0.23
H -1.16 -0.55 -0.86
H 0.88 -2.27 1.29
H 0.86 0.35 1.27
H -2.59 3.71 -1.20
C 2.53 -1.59 0.17
C -1.27 1.40 0.08
C 1.03 -1.66 0.39
C -0.68 0.08 -0.12
H -0.79 2.05 0.81
O 3.15 -0.56 0.31
H 2.93 -3.67 0.47
H 0.57 -2.21 -0.43
C 0.39 -0.32 0.56
H -2.32 3.58 0.56
SMILES: CC(=O)C/C=C/C=N/CO

21
C7H11NO2
H -0.09 1.69 -3.24
H -3.02 -2.51 1.20
C 1.47 -0.33 0.68
H -1.15 -3.70 0.48
C 0.52 2.35 -1.30
H 2.33 -0.96 0.81
O 1.11 3.32 -1.72
C -0.25 1.42 -2.20
H -1.31 1.49 -1.96
H -0.73 -0.43 0.73
C 1.63 0.97 0.41
C 0.18 -1.00 0.83
C -1.11 -2.90 1.23
H 0.77 2.90 0.73
O -2.21 -2.02 1.06
H 2.64 1.35 0.31
H -0.42 1.61 0.48
H 0.06 0.39 -2.02
C 0.55 1.99 0.18
N 0.16 -2.26 1.08
H -1.13 -3.35 2.22
SMILES: CC(=O)C/C=C\C=N\CO

24
C8H10N2O3S
C 3.43 1.36 1.66
H 4.28 0.69 1.62
O -0.46 2.95 1.63
C -0.68 -1.85 -1.59
C -2.11 -2.40 -1.76
C -0.64 -0.97 -0.33
N 0.82 2.48 1.82
C 2.27 0.75 0.94
H 0.15 -1.24 0.36
H -2.18 -3.40 -1.33
H -0.40 -1.22 -2.43
H -2.08 2.47 0.44
H -3.18 -0.68 -1.52
S -2.26 -1.20 0.46
C -0.22 1.26 0.22
C -1.07 2.21 0.69
O 2.35 -0.30 0.33
C 0.97 1.48 0.98
O -0.44 0.38 -0.78
H 3.16 1.58 2.70
H -2.41 -2.45 -2.80
H 0.05 -2.65 -1.50
H 3.68 2.32 1.20
N -3.05 -1.55 -1.02
SMILES: CC(=O)c1nocc1O[C@@H]1CCNS1

32
C13H17NO
H -2.76 1.24 -3.78
H 0.49 2.91 -0.46
C -2.06 1.61 -3.05
H 1.26 -3.07 1.60
N 1.32 -1.51 3.66
H 2.49 -1.28 0.42
C 1.01 -0.89 -1.06
H -0.85 -1.87 2.21
H -0.71 4.50 -1.92
H 1.96 -1.02 4.27
C -0.23 2.54 -1.19
C 0.24 0.22 -0.36
C -0.74 -0.42 0.65
H 0.03 -3.08 0.35
H 0.57 -1.86 4.24
C -1.82 2.98 -2.94
H 2.20 -2.61 -0.70
H 1.65 -0.14 2.15
H 0.98 0.79 0.22
H -1.27 0.37 1.18
H -1.57 -0.35 -2.33
C -0.46 1.17 -1.29
C -0.06 -1.37 1.64
C 0.80 -0.60 2.64
C 0.73 -2.44 0.89
H -1.50 -0.98 0.08
C -1.39 0.71 -2.23
C 1.72 -1.84 -0.11
H -2.34 3.67 -3.58
O 1.04 -1.04 -2.26
H 0.19 0.22 3.06
C -0.90 3.44 -2.01
SMILES: NC[C@@H]1CCC(=O)[C@@H](c2ccccc2)C1